**Computed reaction thermochemistry (gas phase, 298.15 K, from a machine-learned potential, ±3 kJ/mol)**

reaction: type; ΔH (kJ/mol)
CC(=O)NCOC(=O)OCS(C)=O + O (water) ⇌ CC(=O)NCO + CS(=O)COC(=O)O: hydrolysis of the C(=O)-O bond; 14
CC(=O)OCOC(=O)OCC(C)(C)C + C (methane) ⇌ CC(C)(C)C (neopentane) + COC(=O)OCOC(C)=O: exchange of groups with methane; 24
CC(=O)OCOC(=O)OCCC(=O)O + C (methane) ⇌ CC (ethane) + O=COCOC(=O)OCCC(=O)O: exchange of groups with methane; 47
CC(=O)OCOC(=O)OC[Si](C)(C)C + ClCl (chlorine) ⇌ CC(=O)OCOC(=O)OC[Si](C)(C)CCl + Cl (hydrogen chloride): chlorination of a saturated carbon; -105
CC(C)(C)COC(=O)OCCF + C (methane) ⇌ CC (ethane) + CC(C)COC(=O)OCCF: exchange of groups with methane; 23
CC(C)(C)COC(=O)OCOc1ccccc1 + ClCl (chlorine) ⇌ CC(C)(C)C(Cl)OC(=O)OCOc1ccccc1 + Cl (hydrogen chloride): chlorination of a saturated carbon; -126
CC(C)COC(=O)OCO + ClCl (chlorine) ⇌ CC(CCl)COC(=O)OCO + Cl (hydrogen chloride): chlorination of a saturated carbon; -119
CC(C)COC(=O)OCS(C)=O + O (water) ⇌ CC(C)COC(=O)O + CS(=O)CO: hydrolysis of the C(=O)-O bond; -8